## Calculated reaction enthalpies from bond strengths (isolated molecules, 298.15 K, bond dissociation enthalpies in kJ/mol, ±2 kJ/mol)

CC(=O)C=C(O)c1ccc(Cl)cc1 + hydrogen ([H][H]) → methane (C) + O=CC=C(O)c1ccc(Cl)cc1; broken C-C in CC(=O)C=C(O)c1ccc(Cl)cc1 374.2, H-H in hydrogen ([H][H]) 435.4; formed C-H in methane (C) 438.0, C-H in O=CC=C(O)c1ccc(Cl)cc1 393.5; ΔH 809.6 - 831.5 = -21.9 kJ/mol

NCc1cc(C=O)ccc1S + hydrogen ([H][H]) → NCc1ccccc1S + formaldehyde (C=O); broken C-C in NCc1cc(C=O)ccc1S 419.8, H-H in hydrogen ([H][H]) 435.4; formed C-H in NCc1ccccc1S 473.3, C-H in formaldehyde (C=O) 368.5; ΔH 855.2 - 841.8 = 13.4 kJ/mol